Computed bonds broken and formed (gas phase, 298.15 K, bond dissociation enthalpies in kJ/mol, machine-learned potential, ±2 kJ/mol):

C=CN(C)CC#CC + OO -> CC#CO + C=CN(C)CO; broken C-C in C=CN(C)CC#CC 475.4, O-O in OO 209.5; formed C-O in CC#CO 504.0, C-O in C=CN(C)CO 371.1; ΔH 684.9 - 875.1 = -190.2 kJ/mol

Cc1cc2cccc(CN)c2[nH]1 + [H][H] -> C + NCc1cccc2cc[nH]c12; broken C-C in Cc1cc2cccc(CN)c2[nH]1 464.0, H-H in [H][H] 435.4; formed C-H in C 438.0, C-H in NCc1cccc2cc[nH]c12 496.8; ΔH 899.4 - 934.8 = -35.4 kJ/mol